**Computed bond strengths (isolated molecules, 298.15 K, from a machine-learned potential, ±2 kJ/mol)**

O=CC1CCN=N1

| bond | radicals formed | bond dissociation enthalpy (kJ/mol) |
| --- | --- | --- |
| C-C | formyl radical ([CH]=O) + [CH]1CCN=N1 | 285 |
| C-H | O=[C]C1CCN=N1 + hydrogen atom ([H]) | 380 |
| C-H | O=C[C]1CCN=N1 + hydrogen atom ([H]) | 335 |
| C-H | O=CC1[CH]CN=N1 + hydrogen atom ([H]) | 416 |
| C-H | O=CC1C[CH]N=N1 + hydrogen atom ([H]) | 358 |

C1CC(C2CC2)OC(C2CC2)C1

| bond | radicals formed | bond dissociation enthalpy (kJ/mol) |
| --- | --- | --- |
| C-C | [CH]1CCCC(C2CC2)O1 + [CH]1CC1 | 406 |
| C-H | [CH]1CC(C2CC2)OC(C2CC2)C1 + hydrogen atom ([H]) | 413 |
| C-H | [CH]1CCC(C2CC2)OC1C1CC1 + hydrogen atom ([H]) | 421 |
| C-H | C1C[C](C2CC2)OC(C2CC2)C1 + hydrogen atom ([H]) | 391 |
| C-H | C1CC([C]2CC2)OC(C2CC2)C1 + hydrogen atom ([H]) | 450 |
| C-H | [CH]1CC1C1CCCC(C2CC2)O1 + hydrogen atom ([H]) | 455 |